Vibrations (calculated, isolated molecules, harmonic)

FC(F)(F)O/C=C/N1CC[C@@H]2CCCC[C@@H]21, C11H16F3NO

Harmonic vibrations (cm^-1): 17, 29, 54, 79, 118, 134, 165, 191, 243, 286, 303, 335, 368, 371, 407, 434, 469, 483, 515, 598, 616, 633, 681, 700, 716, 750, 794, 817, 831, 872, 885, 903, 926, 935, 945, 949, 1008, 1032, 1059, 1065, 1073, 1113, 1115, 1139, 1175, 1187, 1202, 1221, 1232, 1242, 1253, 1272, 1290, 1297, 1307, 1328, 1333, 1336, 1353, 1355, 1371, 1377, 1385, 1394, 1405, 1408, 1424, 1486, 1492, 1495, 1502, 1506, 1536, 1714, 2946, 2998, 3016, 3026, 3032, 3037, 3039, 3055, 3064, 3076, 3077, 3080, 3089, 3112, 3199, 3236
Zero-point energy: 7.260 eV
Entropy at 298.15 K (vibrations below 60 cm^-1 counted as 60): 504.0 J/(mol K)
Rotational constants (GHz): 1.090, 0.241, 0.221

FC(F)(F)O/C=C/N1CC[C@@H]2CCCC[C@H]21, C11H16F3NO

Harmonic vibrations (cm^-1): 17, 40, 50, 80, 102, 140, 166, 196, 243, 290, 316, 318, 340, 390, 405, 441, 463, 486, 494, 532, 594, 623, 630, 683, 721, 761, 801, 828, 854, 874, 884, 900, 921, 948, 957, 965, 1006, 1018, 1071, 1082, 1114, 1124, 1138, 1147, 1163, 1203, 1208, 1221, 1226, 1253, 1260, 1271, 1281, 1297, 1305, 1321, 1328, 1339, 1345, 1354, 1361, 1376, 1381, 1390, 1400, 1413, 1424, 1491, 1493, 1497, 1503, 1508, 1533, 1715, 2915, 2994, 3008, 3021, 3024, 3029, 3034, 3053, 3060, 3076, 3082, 3082, 3089, 3116, 3194, 3236
Zero-point energy: 7.254 eV
Entropy at 298.15 K (vibrations below 60 cm^-1 counted as 60): 506.1 J/(mol K)
Rotational constants (GHz): 1.333, 0.204, 0.186

FC(F)(F)O/C=C\N1CC[C@@H]2CCCC[C@H]21, C11H16F3NO

Harmonic vibrations (cm^-1): 24, 35, 52, 77, 120, 135, 178, 183, 212, 230, 320, 353, 373, 417, 438, 446, 472, 507, 521, 538, 594, 610, 628, 678, 712, 773, 812, 820, 853, 877, 884, 904, 913, 919, 958, 965, 1003, 1017, 1063, 1075, 1082, 1117, 1132, 1140, 1164, 1199, 1206, 1216, 1222, 1251, 1261, 1262, 1272, 1282, 1301, 1309, 1324, 1342, 1352, 1355, 1374, 1380, 1382, 1394, 1414, 1417, 1451, 1490, 1493, 1497, 1504, 1508, 1534, 1733, 2912, 3004, 3020, 3023, 3028, 3032, 3045, 3053, 3076, 3080, 3081, 3088, 3093, 3116, 3188, 3245
Zero-point energy: 7.261 eV
Entropy at 298.15 K (vibrations below 60 cm^-1 counted as 60): 504.2 J/(mol K)
Rotational constants (GHz): 1.484, 0.224, 0.205

FC(F)(F)O/C=C\c1ccccc1COCOc1ccno1, C14H12F3NO4

Harmonic vibrations (cm^-1): 12, 15, 22, 28, 55, 57, 82, 84, 93, 144, 185, 191, 203, 225, 284, 325, 360, 392, 406, 436, 448, 459, 481, 535, 575, 584, 603, 627, 628, 640, 650, 663, 711, 729, 739, 762, 763, 782, 816, 857, 892, 903, 913, 922, 937, 949, 954, 970, 981, 1002, 1004, 1038, 1052, 1071, 1090, 1119, 1148, 1180, 1187, 1212, 1212, 1225, 1246, 1263, 1280, 1287, 1314, 1316, 1333, 1341, 1354, 1380, 1402, 1441, 1447, 1489, 1496, 1517, 1526, 1540, 1620, 1653, 1661, 1719, 3031, 3064, 3104, 3148, 3172, 3187, 3202, 3203, 3224, 3229, 3248, 3297
Zero-point energy: 6.778 eV
Entropy at 298.15 K (vibrations below 60 cm^-1 counted as 60): 602.6 J/(mol K)
Rotational constants (GHz): 0.449, 0.166, 0.158

FC(F)(F)O/C=C\c1cnn[nH]1, C5H4F3N3O

Harmonic vibrations (cm^-1): 17, 54, 86, 103, 199, 215, 265, 430, 443, 503, 566, 605, 620, 632, 692, 695, 727, 750, 792, 849, 921, 937, 990, 1062, 1091, 1097, 1140, 1229, 1230, 1253, 1273, 1305, 1322, 1384, 1430, 1459, 1592, 1735, 3217, 3244, 3276, 3664
Zero-point energy: 2.795 eV
Entropy at 298.15 K (vibrations below 60 cm^-1 counted as 60): 421.5 J/(mol K)
Rotational constants (GHz): 2.475, 0.452, 0.409